Calculated enthalpies of isomers (gas phase, 298.15 K)

C7H7NO (±0.19 kcal/mol)

isomer: enthalpy above the lowest of these (kcal/mol)
- CC#C[C@H](O)/C=C/C#N: 0.0
- CC#C[C@H](O)/C=C\C#N: 0.8

C14H14O4 (±0.8 kcal/mol)

- C#CCCC(=O)OC(=O)Cc1ccc(OC)cc1: 17.1
- COc1ccc(CC(=O)OCc2ccco2)cc1: 0.0
- CC#CCC(=O)OC(=O)Cc1ccc(OC)cc1: 15.6
- C=C/C=C(/C(=O)C(=O)OC)c1ccc(OC)cc1: 16.2

C8H12O3S (±0.2 kcal/mol)

- C=CC/C=C\C(=O)CS(C)(=O)=O: 2.8
- C=CC/C=C/C(=O)CS(C)(=O)=O: 0.0

C21H29NO (±0.3 kcal/mol)

- Cc1cccc(C(=O)N[C@]23CCCC[C@H]2[C@H]2CCC[C@H]2CC3)c1: 4.2
- Cc1cccc(C(=O)N[C@]23CCCC[C@H]2[C@H]2CCC[C@@H]2CC3)c1: 0.9
- Cc1cccc(C(=O)N[C@]23CCCC[C@H]2[C@@H]2CCC[C@H]2CC3)c1: 0.0
- Cc1cccc(C(=O)N[C@]23CCCC[C@H]2[C@@H]2CCC[C@@H]2CC3)c1: 1.0

C9H17NO2 (±0.2 kcal/mol)

- CC(C)(C)[C@H]1CO[C@H](C(N)=O)C1: 0.0
- CC(C)(C)[C@H]1CO[C@@H](C(N)=O)C1: 0.5

C14H18N2O2 (±0.8 kcal/mol)

- O=C(Oc1ccccc1)N1C[C@H]2CCCC[C@H]2N1: 21.5
- O/N=C/[C@]12CCC[C@H]1N[C@H](Oc1ccccc1)C2: 50.7
- NC(=O)[C@H]1[C@H](CO)CC[C@@H]1/N=C/c1ccccc1: 3.6
- O=C(Nc1ccc2c(c1)OCC2)NC1CCCC1: 0.0
- CO[C@H](c1cocn1)[C@@H](CN)Cc1ccccc1: 33.4
- CCCCOc1ccc2c(CCO)cnnc2c1: 39.6
- C#C[C@]1(CNc2c(C)cccc2O)NCCCO1: 60.1
- NNc1c(CCO)ccc2cccc(CCO)c12: 37.1
- O=C(N[C@]12CCNC[C@H]1COC2)c1ccccc1: 12.3
- C#Cc1cccnc1NC(=O)C[C@H](C)C[C@H](C)O: 35.0
- c1cc(C[C@H]2C[C@H]3[C@@H](O2)O[C@@H]2CCN[C@H]32)ccn1: 23.1
- O=Cc1ccc(/N=C/[C@]2(CO)CCCNC2)cc1: 29.4

C8H10O4 (±0.2 kcal/mol)

- CC(=O)OCC(=O)/C=C\CC=O: 0.0
- CC(=O)OCC(=O)/C=C/CC=O: 0.0

C6H5N7O (±0.2 kcal/mol)

- Nc1ncnnc1/C=N\c1cnon1: 10.1
- Nc1ncnnc1/C=N/c1cnon1: 0.0